## (BeS)12 clusters by shape (±1.7 kJ/mol), computed

| shape | neighbours per atom | length × width × height (Å) | energy above the lowest of the shapes tried (kJ/mol) |
| --- | --- | --- | --- |
| stack of 2 rings of 12 atoms | 3.0 | 7.2 × 7.1 × 2.8 | 381 |
| hollow cage | 3.0 | 5.7 × 5.6 × 5.6 | 0 |
| block of 2 × 2 × 6 atoms | 3.7 | 10.1 × 2.7 × 2.7 | 536 |

Lowest (Å):
atom,x,y,z
S,0.360,0.252,3.308
Be,0.134,-1.519,2.359
Be,1.928,0.024,2.052
S,2.017,-1.978,1.782
Be,-0.844,1.441,2.257
S,-1.562,-2.367,1.748
Be,-2.529,-0.808,0.897
S,-2.718,1.041,1.613
S,2.854,1.436,0.995
S,-0.338,3.094,1.207
Be,1.298,2.489,0.246
Be,1.823,-2.141,-0.194
Be,2.548,0.811,-0.903
S,2.739,-1.037,-1.619
Be,-1.276,-2.485,-0.251
S,0.358,-3.091,-1.214
S,-2.832,-1.434,-1.002
Be,-1.803,2.144,0.187
S,-2.001,1.982,-1.789
Be,-1.910,-0.020,-2.058
S,1.580,2.371,-1.753
Be,-0.117,1.525,-2.364
Be,0.864,-1.437,-2.262
S,-0.340,-0.247,-3.312

## (CsI)12 clusters by shape (±1.7 kJ/mol)

| shape | neighbours per atom | length × width × height (Å) | energy above the lowest of the shapes tried (kJ/mol) |
| --- | --- | --- | --- |
| stack of 2 rings of 12 atoms | 3.0 | 13.7 × 13.6 × 3.7 | 229 |
| block of 2 × 2 × 6 atoms | 3.7 | 18.6 × 3.8 × 3.8 | 40 |
| block of 2 × 3 × 4 atoms | 3.8 | 11.3 × 7.6 × 3.8 | 0 |
| hollow cage | 3.0 | 10.7 × 10.6 × 9.9 | 176 |
| stack of 4 rings of 6 atoms | 3.5 | 11.2 × 7.5 × 6.5 | 65 |
| stack of 3 rings of 8 atoms | 3.3 | 9.1 × 9.1 × 7.5 | 121 |

Lowest (Å):
Cs 0.203 0.243 0.326
I 0.093 0.127 3.978
Cs 0.087 0.166 7.722
I 0.130 0.207 11.407
I 0.074 3.902 0.195
Cs 0.079 3.903 3.982
I 0.061 3.912 7.748
Cs 0.051 3.909 11.503
Cs 0.194 7.561 0.337
I 0.103 7.680 3.988
Cs 0.105 7.659 7.731
I 0.151 7.610 11.416
I 3.796 0.209 0.289
Cs 3.837 0.158 3.974
I 3.829 0.132 7.716
Cs 3.722 0.244 11.367
Cs 3.858 3.910 0.218
I 3.861 3.904 3.973
Cs 3.842 3.907 7.740
I 3.834 3.902 11.529
I 3.786 7.610 0.288
Cs 3.846 7.650 3.974
I 3.849 7.682 7.718
Cs 3.742 7.561 11.370

## SiC clusters by size (errors not measured)

units  neighbours per atom  mean bond (Å)  binding energy per unit, from single units (kJ/mol)
2      2.5                  1.75           397
3      3.3                  1.85           448
4      3.0                  1.88           477
5      2.6                  1.84           496
6      2.5                  1.73           508